# Computed reaction energies (gas phase, 298.15 K, machine-learned potential, ±3 kJ/mol)

reaction	type	ΔH (kJ/mol)
C=CCC(Cl)CCO + BrBr ⇌ OCCC(Cl)CC(Br)CBr	addition of bromine to the C=C bond	-122
C=CCC(Cl)CCO ⇌ C=CCC(Cl)C=C + O	loss of water	42
CSc1[nH]cc2c1CCCC2 + OO ⇌ CS(=O)c1[nH]cc2c1CCCC2 + O	oxidation of the sulfur atom with hydrogen peroxide	-211
CSc1[nH]cc2c1CCCC2 + ClCl ⇌ CSc1[nH]cc2c1CCC(Cl)C2 + Cl	chlorination of a saturated carbon	-134
CC(C)c1cscc1CO + O[N+](=O)[O-] ⇌ CC(C)c1c(CO)csc1[N+](=O)[O-] + O	nitration of the aromatic ring with nitric acid	-102
CC(C)c1cscc1CO + O[N+](=O)[O-] ⇌ CC(C)c1csc([N+](=O)[O-])c1CO + O	nitration of the aromatic ring with nitric acid	-116
CCC1CC(=O)N(S)C1 + ClCl ⇌ O=C1CC(CCCl)CN1S + Cl	chlorination of a saturated carbon	-124
CCC1CC(=O)N(S)C1 + C ⇌ CC + CC1CC(=O)N(S)C1	exchange of groups with methane	6